Reaction thermochemistry, computed (gas phase, 298.15 K, machine-learned potential, ±2 kJ/mol)

{"reaction": "COC(=O)C#CCCO ⇌ C=CC#CC(=O)OC + O", "type": "loss of water", "reaction_enthalpy_kj_per_mol": 34.6}
{"reaction": "COCC#CC1CO1 + C ⇌ C#CCOC + CC1CO1", "type": "exchange of groups with methane", "reaction_enthalpy_kj_per_mol": 13.5}